Bond strengths, calculated (isolated molecules, 298.15 K, some bonds left out, ±0.02 eV)

**C#CC(CC(N)=O)Oc1ccon1**

| bond | radicals formed | bond dissociation enthalpy (eV) |
| --- | --- | --- |
| C-C | [C]#C + NC(=O)C[CH]Oc1ccon1 | 5.220 |
| C-C | C#C[CH]Oc1ccon1 + [CH2]C(N)=O | 3.272 |
| C-C | C#CC([CH2])Oc1ccon1 + N[C]=O | 3.845 |
| C-N | C#CC(C[C]=O)Oc1ccon1 + [NH2] | 4.332 |
| C-O | C#C[CH]CC(N)=O + [O]c1ccon1 | 2.586 |
| C-O | C#CC([O])CC(N)=O + [c]1ccon1 | 4.709 |
| C-H | [C]#CC(CC(N)=O)Oc1ccon1 + [H] | 5.788 |
| C-H | C#C[C](CC(N)=O)Oc1ccon1 + [H] | 3.789 |
| C-H | C#CC([CH]C(N)=O)Oc1ccon1 + [H] | 4.247 |
| N-H | C#CC(CC([NH])=O)Oc1ccon1 + [H] | 4.921 |
| C-H | C#CC(CC(N)=O)Oc1[c]con1 + [H] | 5.318 |
| C-H | C#CC(CC(N)=O)Oc1c[c]on1 + [H] | 5.145 |

**CC(=O)C=C(O)Cl**

| bond | radicals formed | bond dissociation enthalpy (eV) |
| --- | --- | --- |
| C-C | [CH3] + O=[C]C=C(O)Cl | 3.922 |
| C-C | C[C]=O + [CH]=C(O)Cl | 4.774 |
| C-O | CC(=O)C=[C]Cl + [OH] | 5.153 |
| C-H | [CH2]C(=O)C=C(O)Cl + [H] | 4.159 |
| C-H | CC(=O)[C]=C(O)Cl + [H] | 5.120 |
| O-H | CC(=O)C=C([O])Cl + [H] | 3.843 |

**Nc1ccc(-c2ccc(C3CO3)[nH]2)cc1**

| bond | radicals formed | bond dissociation enthalpy (eV) |
| --- | --- | --- |
| C-N | [NH2] + [c]1ccc(-c2ccc(C3CO3)[nH]2)cc1 | 4.513 |
| C-C | Nc1cc[c]cc1 + [c]1ccc(C2CO2)[nH]1 | 5.523 |
| C-C | Nc1ccc(-c2cc[c][nH]2)cc1 + [CH]1CO1 | 5.112 |
| N-H | [NH]c1ccc(-c2ccc(C3CO3)[nH]2)cc1 + [H] | 3.798 |
| C-H | Nc1[c]cc(-c2ccc(C3CO3)[nH]2)cc1 + [H] | 4.896 |
| C-H | Nc1c[c]c(-c2ccc(C3CO3)[nH]2)cc1 + [H] | 4.835 |
| C-H | Nc1ccc(-c2[c]cc(C3CO3)[nH]2)cc1 + [H] | 5.158 |
| C-H | Nc1ccc(-c2c[c]c(C3CO3)[nH]2)cc1 + [H] | 5.171 |
| C-H | Nc1ccc(-c2ccc([C]3CO3)[nH]2)cc1 + [H] | 4.189 |
| C-H | Nc1ccc(-c2ccc(C3[CH]O3)[nH]2)cc1 + [H] | 4.453 |
| N-H | Nc1ccc(C2=CC=C(C3CO3)[N]2)cc1 + [H] | 3.638 |

**CC(=O)OC=C(C)O**

| bond | radicals formed | bond dissociation enthalpy (eV) |
| --- | --- | --- |
| C-C | [CH3] + CC(O)=CO[C]=O | 4.114 |
| C-O | C[C]=O + CC(O)=C[O] | 2.729 |
| C-O | CC([O])=O + [CH]=C(C)O | 4.394 |
| C-C | CC(=O)OC=[C]O + [CH3] | 4.500 |
| C-O | C[C]=COC(C)=O + [OH] | 4.839 |
| C-H | [CH2]C(=O)OC=C(C)O + [H] | 4.258 |
| C-H | CC(=O)O[C]=C(C)O + [H] | 5.020 |
| C-H | [CH2]C(O)=COC(C)=O + [H] | 3.845 |

**C=CNC(C=C)CC#N**

| bond | radicals formed | bond dissociation enthalpy (eV) |
| --- | --- | --- |
| C-N | [CH]=C + C=CC([NH])CC#N | 4.350 |
| C-N | C=C[NH] + C=C[CH]CC#N | 2.552 |
| C-C | C=CN[CH]CC#N + [CH]=C | 3.998 |
| C-C | C=C[CH]NC=C + [CH2]C#N | 2.657 |
| C-C | [CH2]C(C=C)NC=C + [C]#N | 5.287 |
| C-H | [CH]=CNC(C=C)CC#N + [H] | 4.870 |
| C-H | C=[C]NC(C=C)CC#N + [H] | 4.684 |
| N-H | C=C[N]C(C=C)CC#N + [H] | 3.705 |
| C-H | C=CN[C](C=C)CC#N + [H] | 3.543 |
| C-H | C=[C]C(CC#N)NC=C + [H] | 4.750 |
| C-H | [CH]=CC(CC#N)NC=C + [H] | 4.811 |
| C-H | C=CNC([CH]C#N)C=C + [H] | 4.067 |